Bond dissociation enthalpies, computed (isolated molecules, 298.15 K, from a machine-learned potential, ±3 kJ/mol):

**CC(C)(C)CC(C1CCCN1)C(C)(C)C**

{"bond": "C-C", "radicals_formed": "CC(C)(C)[CH]CC(C)(C)C + [CH]1CCCN1", "bond_dissociation_enthalpy_kj_per_mol": 299}
{"bond": "C-C", "radicals_formed": "CC(C)(C)C[CH]C1CCCN1 + tert-butyl radical, C[C](C)C", "bond_dissociation_enthalpy_kj_per_mol": 315}
{"bond": "C-C", "radicals_formed": "C[C](C)C(CC(C)(C)C)C1CCCN1 + methyl radical, [CH3]", "bond_dissociation_enthalpy_kj_per_mol": 329}
{"bond": "C-C", "radicals_formed": "[CH2]C(C)(C)C + CC(C)(C)[CH]C1CCCN1", "bond_dissociation_enthalpy_kj_per_mol": 334}
{"bond": "C-C", "radicals_formed": "tert-butyl radical, C[C](C)C + [CH2]C(C1CCCN1)C(C)(C)C", "bond_dissociation_enthalpy_kj_per_mol": 335}
{"bond": "C-C", "radicals_formed": "methyl radical, [CH3] + C[C](C)CC(C1CCCN1)C(C)(C)C", "bond_dissociation_enthalpy_kj_per_mol": 347}
{"bond": "C-H", "radicals_formed": "CC(C)(C)CC([C]1CCCN1)C(C)(C)C + hydrogen atom, [H]", "bond_dissociation_enthalpy_kj_per_mol": 351}
{"bond": "C-H", "radicals_formed": "CC(C)(C)CC(C1CC[CH]N1)C(C)(C)C + hydrogen atom, [H]", "bond_dissociation_enthalpy_kj_per_mol": 379}
{"bond": "N-H", "radicals_formed": "CC(C)(C)CC(C1CCC[N]1)C(C)(C)C + hydrogen atom, [H]", "bond_dissociation_enthalpy_kj_per_mol": 381}
{"bond": "C-H", "radicals_formed": "CC(C)(C)C[C](C1CCCN1)C(C)(C)C + hydrogen atom, [H]", "bond_dissociation_enthalpy_kj_per_mol": 394}
{"bond": "C-H", "radicals_formed": "CC(C)(C)[CH]C(C1CCCN1)C(C)(C)C + hydrogen atom, [H]", "bond_dissociation_enthalpy_kj_per_mol": 394}
{"bond": "C-H", "radicals_formed": "CC(C)(C)CC(C1[CH]CCN1)C(C)(C)C + hydrogen atom, [H]", "bond_dissociation_enthalpy_kj_per_mol": 407}
{"bond": "C-H", "radicals_formed": "CC(C)(C)CC(C1C[CH]CN1)C(C)(C)C + hydrogen atom, [H]", "bond_dissociation_enthalpy_kj_per_mol": 408}
{"bond": "C-H", "radicals_formed": "[CH2]C(C)(C)C(CC(C)(C)C)C1CCCN1 + hydrogen atom, [H]", "bond_dissociation_enthalpy_kj_per_mol": 418}
{"bond": "C-H", "radicals_formed": "[CH2]C(C)(C)CC(C1CCCN1)C(C)(C)C + hydrogen atom, [H]", "bond_dissociation_enthalpy_kj_per_mol": 422}

**CC(C)(C)CC(Nc1c[nH]c(B(O)OC=NO)n1)Oc1nnc[nH]1**

{"bond": "C-O", "radicals_formed": "CC(C)(C)C[CH]Nc1c[nH]c(B(O)OC=NO)n1 + [O]c1nnc[nH]1", "bond_dissociation_enthalpy_kj_per_mol": 259}
{"bond": "N-O", "radicals_formed": "CC(C)(C)CC(Nc1c[nH]c(B(O)OC=[N])n1)Oc1nnc[nH]1 + hydroxyl radical, [OH]", "bond_dissociation_enthalpy_kj_per_mol": 262}
{"bond": "C-N", "radicals_formed": "CC(C)(C)C[CH]Oc1nnc[nH]1 + [NH]c1c[nH]c(B(O)OC=NO)n1", "bond_dissociation_enthalpy_kj_per_mol": 316}
{"bond": "O-H", "radicals_formed": "CC(C)(C)CC(Nc1c[nH]c(B(O)OC=N[O])n1)Oc1nnc[nH]1 + hydrogen atom, [H]", "bond_dissociation_enthalpy_kj_per_mol": 357}
{"bond": "C-C", "radicals_formed": "tert-butyl radical, C[C](C)C + [CH2]C(Nc1c[nH]c(B(O)OC=NO)n1)Oc1nnc[nH]1", "bond_dissociation_enthalpy_kj_per_mol": 362}
{"bond": "C-C", "radicals_formed": "methyl radical, [CH3] + C[C](C)CC(Nc1c[nH]c(B(O)OC=NO)n1)Oc1nnc[nH]1", "bond_dissociation_enthalpy_kj_per_mol": 363}
{"bond": "N-H", "radicals_formed": "CC(C)(C)CC(NC1=C[N]C(B(O)OC=NO)=N1)Oc1nnc[nH]1 + hydrogen atom, [H]", "bond_dissociation_enthalpy_kj_per_mol": 370}
{"bond": "C-C", "radicals_formed": "[CH2]C(C)(C)C + ON=COB(O)c1nc(N[CH]Oc2nnc[nH]2)c[nH]1", "bond_dissociation_enthalpy_kj_per_mol": 376}
{"bond": "N-H", "radicals_formed": "CC(C)(C)CC([N]c1c[nH]c(B(O)OC=NO)n1)Oc1nnc[nH]1 + hydrogen atom, [H]", "bond_dissociation_enthalpy_kj_per_mol": 381}
{"bond": "N-H", "radicals_formed": "CC(C)(C)CC(Nc1c[nH]c(B(O)OC=NO)n1)OC1=NN=C[N]1 + hydrogen atom, [H]", "bond_dissociation_enthalpy_kj_per_mol": 389}
{"bond": "C-H", "radicals_formed": "CC(C)(C)C[C](Nc1c[nH]c(B(O)OC=NO)n1)Oc1nnc[nH]1 + hydrogen atom, [H]", "bond_dissociation_enthalpy_kj_per_mol": 405}
{"bond": "C-H", "radicals_formed": "CC(C)(C)[CH]C(Nc1c[nH]c(B(O)OC=NO)n1)Oc1nnc[nH]1 + hydrogen atom, [H]", "bond_dissociation_enthalpy_kj_per_mol": 418}
{"bond": "C-H", "radicals_formed": "[CH2]C(C)(C)CC(Nc1c[nH]c(B(O)OC=NO)n1)Oc1nnc[nH]1 + hydrogen atom, [H]", "bond_dissociation_enthalpy_kj_per_mol": 428}
{"bond": "C-O", "radicals_formed": "CC(C)(C)CC(Nc1c[nH]c(B([O])O)n1)Oc1nnc[nH]1 + [CH]=NO", "bond_dissociation_enthalpy_kj_per_mol": 434}
{"bond": "C-H", "radicals_formed": "CC(C)(C)CC(Nc1c[nH]c(B(O)O[C]=NO)n1)Oc1nnc[nH]1 + hydrogen atom, [H]", "bond_dissociation_enthalpy_kj_per_mol": 455}
{"bond": "C-N", "radicals_formed": "CC(C)(C)CC([NH])Oc1nnc[nH]1 + ON=COB(O)c1n[c]c[nH]1", "bond_dissociation_enthalpy_kj_per_mol": 458}
{"bond": "O-H", "radicals_formed": "CC(C)(C)CC(Nc1c[nH]c(B([O])OC=NO)n1)Oc1nnc[nH]1 + hydrogen atom, [H]", "bond_dissociation_enthalpy_kj_per_mol": 460}
{"bond": "B-O", "radicals_formed": "CC(C)(C)CC(Nc1c[nH]c([B]O)n1)Oc1nnc[nH]1 + [O]C=NO", "bond_dissociation_enthalpy_kj_per_mol": 461}
{"bond": "C-O", "radicals_formed": "CC(C)(C)CC([O])Nc1c[nH]c(B(O)OC=NO)n1 + [c]1nnc[nH]1", "bond_dissociation_enthalpy_kj_per_mol": 478}
{"bond": "C-H", "radicals_formed": "CC(C)(C)CC(Nc1c[nH]c(B(O)OC=NO)n1)Oc1nn[c][nH]1 + hydrogen atom, [H]", "bond_dissociation_enthalpy_kj_per_mol": 494}
{"bond": "C-H", "radicals_formed": "CC(C)(C)CC(Nc1[c][nH]c(B(O)OC=NO)n1)Oc1nnc[nH]1 + hydrogen atom, [H]", "bond_dissociation_enthalpy_kj_per_mol": 505}
{"bond": "C-B", "radicals_formed": "CC(C)(C)CC(Nc1c[nH][c]n1)Oc1nnc[nH]1 + O[B]OC=NO", "bond_dissociation_enthalpy_kj_per_mol": 543}
{"bond": "B-O", "radicals_formed": "CC(C)(C)CC(Nc1c[nH]c([B]OC=NO)n1)Oc1nnc[nH]1 + hydroxyl radical, [OH]", "bond_dissociation_enthalpy_kj_per_mol": 638}

**CC(C)(C)CCc1c[nH]nn1**

{"bond": "C-C", "radicals_formed": "[CH2]C(C)(C)C + [CH2]c1c[nH]nn1", "bond_dissociation_enthalpy_kj_per_mol": 334}
{"bond": "C-C", "radicals_formed": "methyl radical, [CH3] + C[C](C)CCc1c[nH]nn1", "bond_dissociation_enthalpy_kj_per_mol": 361}
{"bond": "C-C", "radicals_formed": "tert-butyl radical, C[C](C)C + [CH2]Cc1c[nH]nn1", "bond_dissociation_enthalpy_kj_per_mol": 363}
{"bond": "C-H", "radicals_formed": "CC(C)(C)C[CH]c1c[nH]nn1 + hydrogen atom, [H]", "bond_dissociation_enthalpy_kj_per_mol": 373}
{"bond": "C-H", "radicals_formed": "CC(C)(C)[CH]Cc1c[nH]nn1 + hydrogen atom, [H]", "bond_dissociation_enthalpy_kj_per_mol": 418}
{"bond": "C-H", "radicals_formed": "[CH2]C(C)(C)CCc1c[nH]nn1 + hydrogen atom, [H]", "bond_dissociation_enthalpy_kj_per_mol": 426}
{"bond": "N-H", "radicals_formed": "CC(C)(C)CCC1=C[N]N=N1 + hydrogen atom, [H]", "bond_dissociation_enthalpy_kj_per_mol": 437}
{"bond": "C-C", "radicals_formed": "[CH2]CC(C)(C)C + [c]1c[nH]nn1", "bond_dissociation_enthalpy_kj_per_mol": 463}
{"bond": "C-H", "radicals_formed": "CC(C)(C)CCc1[c][nH]nn1 + hydrogen atom, [H]", "bond_dissociation_enthalpy_kj_per_mol": 507}

**CC(C)(C)CCc1cc(NC(=O)n2nnnc2F)c2nnsc2c1**

{"bond": "C-C", "radicals_formed": "[CH2]C(C)(C)C + [CH2]c1cc(NC(=O)n2nnnc2F)c2nnsc2c1", "bond_dissociation_enthalpy_kj_per_mol": 324}
{"bond": "C-H", "radicals_formed": "CC(C)(C)C[CH]c1cc(NC(=O)n2nnnc2F)c2nnsc2c1 + hydrogen atom, [H]", "bond_dissociation_enthalpy_kj_per_mol": 360}
{"bond": "C-C", "radicals_formed": "methyl radical, [CH3] + C[C](C)CCc1cc(NC(=O)n2nnnc2F)c2nnsc2c1", "bond_dissociation_enthalpy_kj_per_mol": 361}
{"bond": "C-C", "radicals_formed": "tert-butyl radical, C[C](C)C + [CH2]Cc1cc(NC(=O)n2nnnc2F)c2nnsc2c1", "bond_dissociation_enthalpy_kj_per_mol": 366}
{"bond": "C-N", "radicals_formed": "CC(C)(C)CCc1cc(N[C]=O)c2nnsc2c1 + FC1=NN=N[N]1", "bond_dissociation_enthalpy_kj_per_mol": 383}
{"bond": "C-N", "radicals_formed": "CC(C)(C)CCc1cc([NH])c2nnsc2c1 + O=[C]n1nnnc1F", "bond_dissociation_enthalpy_kj_per_mol": 385}
{"bond": "C-H", "radicals_formed": "CC(C)(C)[CH]Cc1cc(NC(=O)n2nnnc2F)c2nnsc2c1 + hydrogen atom, [H]", "bond_dissociation_enthalpy_kj_per_mol": 416}
{"bond": "C-H", "radicals_formed": "[CH2]C(C)(C)CCc1cc(NC(=O)n2nnnc2F)c2nnsc2c1 + hydrogen atom, [H]", "bond_dissociation_enthalpy_kj_per_mol": 427}
{"bond": "N-H", "radicals_formed": "CC(C)(C)CCc1cc([N]C(=O)n2nnnc2F)c2nnsc2c1 + hydrogen atom, [H]", "bond_dissociation_enthalpy_kj_per_mol": 429}
{"bond": "C-C", "radicals_formed": "[CH2]CC(C)(C)C + O=C(Nc1c[c]cc2snnc12)n1nnnc1F", "bond_dissociation_enthalpy_kj_per_mol": 436}
{"bond": "C-H", "radicals_formed": "CC(C)(C)CCc1[c]c2snnc2c(NC(=O)n2nnnc2F)c1 + hydrogen atom, [H]", "bond_dissociation_enthalpy_kj_per_mol": 479}
{"bond": "C-H", "radicals_formed": "CC(C)(C)CCc1[c]c(NC(=O)n2nnnc2F)c2nnsc2c1 + hydrogen atom, [H]", "bond_dissociation_enthalpy_kj_per_mol": 479}
{"bond": "C-N", "radicals_formed": "CC(C)(C)CCc1c[c]c2nnsc2c1 + [NH]C(=O)n1nnnc1F", "bond_dissociation_enthalpy_kj_per_mol": 499}
{"bond": "C-F", "radicals_formed": "CC(C)(C)CCc1cc(NC(=O)n2[c]nnn2)c2nnsc2c1 + fluorine atom, [F]", "bond_dissociation_enthalpy_kj_per_mol": 534}

**CC(C)(C)CCc1ccnnc1C(N)=O**

{"bond": "C-C", "radicals_formed": "[CH2]C(C)(C)C + [CH2]c1ccnnc1C(N)=O", "bond_dissociation_enthalpy_kj_per_mol": 331}
{"bond": "C-C", "radicals_formed": "methyl radical, [CH3] + C[C](C)CCc1ccnnc1C(N)=O", "bond_dissociation_enthalpy_kj_per_mol": 363}
{"bond": "C-C", "radicals_formed": "tert-butyl radical, C[C](C)C + [CH2]Cc1ccnnc1C(N)=O", "bond_dissociation_enthalpy_kj_per_mol": 365}
{"bond": "C-H", "radicals_formed": "CC(C)(C)C[CH]c1ccnnc1C(N)=O + hydrogen atom, [H]", "bond_dissociation_enthalpy_kj_per_mol": 368}
{"bond": "C-C", "radicals_formed": "CC(C)(C)CCc1[c]nncc1 + N[C]=O", "bond_dissociation_enthalpy_kj_per_mol": 417}
{"bond": "C-H", "radicals_formed": "CC(C)(C)[CH]Cc1ccnnc1C(N)=O + hydrogen atom, [H]", "bond_dissociation_enthalpy_kj_per_mol": 419}
{"bond": "C-H", "radicals_formed": "[CH2]C(C)(C)CCc1ccnnc1C(N)=O + hydrogen atom, [H]", "bond_dissociation_enthalpy_kj_per_mol": 425}
{"bond": "C-C", "radicals_formed": "[CH2]CC(C)(C)C + NC(=O)c1[c]ccnn1", "bond_dissociation_enthalpy_kj_per_mol": 437}
{"bond": "C-N", "radicals_formed": "CC(C)(C)CCc1ccnnc1[C]=O + amino radical, [NH2]", "bond_dissociation_enthalpy_kj_per_mol": 439}
{"bond": "C-H", "radicals_formed": "CC(C)(C)CCc1c[c]nnc1C(N)=O + hydrogen atom, [H]", "bond_dissociation_enthalpy_kj_per_mol": 459}
{"bond": "C-H", "radicals_formed": "CC(C)(C)CCc1[c]cnnc1C(N)=O + hydrogen atom, [H]", "bond_dissociation_enthalpy_kj_per_mol": 469}
{"bond": "N-H", "radicals_formed": "CC(C)(C)CCc1ccnnc1C([NH])=O + hydrogen atom, [H]", "bond_dissociation_enthalpy_kj_per_mol": 486}

**CC(C)(C)COC(=O)C(O)(c1nnsn1)c1nc(Br)cc(Br)n1**

{"bond": "C-C", "radicals_formed": "CC(C)(C)CO[C]=O + O[C](c1nnsn1)c1nc(Br)cc(Br)n1", "bond_dissociation_enthalpy_kj_per_mol": 283}
{"bond": "C-Br", "radicals_formed": "CC(C)(C)COC(=O)C(O)(c1nnsn1)c1n[c]cc(Br)n1 + bromine atom, [Br]", "bond_dissociation_enthalpy_kj_per_mol": 326}
{"bond": "C-C", "radicals_formed": "CC(C)(C)COC(=O)[C](O)c1nnsn1 + Brc1cc(Br)n[c]n1", "bond_dissociation_enthalpy_kj_per_mol": 335}
{"bond": "C-O", "radicals_formed": "CC(C)(C)COC(=O)[C](c1nnsn1)c1nc(Br)cc(Br)n1 + hydroxyl radical, [OH]", "bond_dissociation_enthalpy_kj_per_mol": 344}
{"bond": "C-C", "radicals_formed": "CC(C)(C)COC(=O)[C](O)c1nc(Br)cc(Br)n1 + [c]1nnsn1", "bond_dissociation_enthalpy_kj_per_mol": 356}
{"bond": "C-C", "radicals_formed": "methyl radical, [CH3] + C[C](C)COC(=O)C(O)(c1nnsn1)c1nc(Br)cc(Br)n1", "bond_dissociation_enthalpy_kj_per_mol": 371}
{"bond": "C-C", "radicals_formed": "tert-butyl radical, C[C](C)C + [CH2]OC(=O)C(O)(c1nnsn1)c1nc(Br)cc(Br)n1", "bond_dissociation_enthalpy_kj_per_mol": 381}
{"bond": "C-O", "radicals_formed": "[CH2]C(C)(C)C + [O]C(=O)C(O)(c1nnsn1)c1nc(Br)cc(Br)n1", "bond_dissociation_enthalpy_kj_per_mol": 396}
{"bond": "C-H", "radicals_formed": "CC(C)(C)[CH]OC(=O)C(O)(c1nnsn1)c1nc(Br)cc(Br)n1 + hydrogen atom, [H]", "bond_dissociation_enthalpy_kj_per_mol": 419}
{"bond": "C-O", "radicals_formed": "CC(C)(C)C[O] + O=[C]C(O)(c1nnsn1)c1nc(Br)cc(Br)n1", "bond_dissociation_enthalpy_kj_per_mol": 424}
{"bond": "C-H", "radicals_formed": "[CH2]C(C)(C)COC(=O)C(O)(c1nnsn1)c1nc(Br)cc(Br)n1 + hydrogen atom, [H]", "bond_dissociation_enthalpy_kj_per_mol": 430}
{"bond": "O-H", "radicals_formed": "CC(C)(C)COC(=O)C([O])(c1nnsn1)c1nc(Br)cc(Br)n1 + hydrogen atom, [H]", "bond_dissociation_enthalpy_kj_per_mol": 473}
{"bond": "C-H", "radicals_formed": "CC(C)(C)COC(=O)C(O)(c1nnsn1)c1nc(Br)[c]c(Br)n1 + hydrogen atom, [H]", "bond_dissociation_enthalpy_kj_per_mol": 489}

**CC(C)(C)COc1cc2ccc(C(C)(C)C)cc2cc1NO**

{"bond": "N-O", "radicals_formed": "CC(C)(C)COc1cc2ccc(C(C)(C)C)cc2cc1[NH] + hydroxyl radical, [OH]", "bond_dissociation_enthalpy_kj_per_mol": 196}
{"bond": "C-O", "radicals_formed": "[CH2]C(C)(C)C + CC(C)(C)c1ccc2cc([O])c(NO)cc2c1", "bond_dissociation_enthalpy_kj_per_mol": 258}
{"bond": "O-H", "radicals_formed": "CC(C)(C)COc1cc2ccc(C(C)(C)C)cc2cc1N[O] + hydrogen atom, [H]", "bond_dissociation_enthalpy_kj_per_mol": 294}
{"bond": "C-C", "radicals_formed": "C[C](C)c1ccc2cc(OCC(C)(C)C)c(NO)cc2c1 + methyl radical, [CH3]", "bond_dissociation_enthalpy_kj_per_mol": 313}
{"bond": "N-H", "radicals_formed": "CC(C)(C)COc1cc2ccc(C(C)(C)C)cc2cc1[N]O + hydrogen atom, [H]", "bond_dissociation_enthalpy_kj_per_mol": 317}
{"bond": "C-N", "radicals_formed": "CC(C)(C)COc1[c]cc2cc(C(C)(C)C)ccc2c1 + [NH]O", "bond_dissociation_enthalpy_kj_per_mol": 357}
{"bond": "C-C", "radicals_formed": "tert-butyl radical, C[C](C)C + [CH2]Oc1cc2ccc(C(C)(C)C)cc2cc1NO", "bond_dissociation_enthalpy_kj_per_mol": 361}
{"bond": "C-C", "radicals_formed": "methyl radical, [CH3] + C[C](C)COc1cc2ccc(C(C)(C)C)cc2cc1NO", "bond_dissociation_enthalpy_kj_per_mol": 370}
{"bond": "C-H", "radicals_formed": "CC(C)(C)[CH]Oc1cc2ccc(C(C)(C)C)cc2cc1NO + hydrogen atom, [H]", "bond_dissociation_enthalpy_kj_per_mol": 408}
{"bond": "C-C", "radicals_formed": "CC(C)(C)COc1cc2cc[c]cc2cc1NO + tert-butyl radical, C[C](C)C", "bond_dissociation_enthalpy_kj_per_mol": 410}
{"bond": "C-H", "radicals_formed": "[CH2]C(C)(C)c1ccc2cc(OCC(C)(C)C)c(NO)cc2c1 + hydrogen atom, [H]", "bond_dissociation_enthalpy_kj_per_mol": 424}
{"bond": "C-O", "radicals_formed": "CC(C)(C)C[O] + CC(C)(C)c1ccc2c[c]c(NO)cc2c1", "bond_dissociation_enthalpy_kj_per_mol": 428}
{"bond": "C-H", "radicals_formed": "[CH2]C(C)(C)COc1cc2ccc(C(C)(C)C)cc2cc1NO + hydrogen atom, [H]", "bond_dissociation_enthalpy_kj_per_mol": 429}
{"bond": "C-H", "radicals_formed": "CC(C)(C)COc1cc2ccc(C(C)(C)C)[c]c2cc1NO + hydrogen atom, [H]", "bond_dissociation_enthalpy_kj_per_mol": 465}
{"bond": "C-H", "radicals_formed": "CC(C)(C)COc1cc2c[c]c(C(C)(C)C)cc2cc1NO + hydrogen atom, [H]", "bond_dissociation_enthalpy_kj_per_mol": 466}
{"bond": "C-H", "radicals_formed": "CC(C)(C)COc1cc2[c]cc(C(C)(C)C)cc2cc1NO + hydrogen atom, [H]", "bond_dissociation_enthalpy_kj_per_mol": 471}
{"bond": "C-H", "radicals_formed": "CC(C)(C)COc1[c]c2ccc(C(C)(C)C)cc2cc1NO + hydrogen atom, [H]", "bond_dissociation_enthalpy_kj_per_mol": 472}
{"bond": "C-H", "radicals_formed": "CC(C)(C)COc1cc2ccc(C(C)(C)C)cc2[c]c1NO + hydrogen atom, [H]", "bond_dissociation_enthalpy_kj_per_mol": 481}